Computed proton affinities of O=C(NC(S)c1ccccc1)c1ccccc1 (gas phase, 298.15 K, ±3 kJ/mol):

| ion formed | atom | proton affinity (kJ/mol) |
| --- | --- | --- |
| [OH+]=C(NC(S)c1ccccc1)c1ccccc1 | O | 911.8 |